Isomers (computed, isolated molecules, 298.15 K, from a machine-learned potential, ±1.2 kJ/mol):

C5H9Br

| isomer | relative enthalpy (kJ/mol) |
| --- | --- |
| BrCCC1CC1 | 37.7 |
| CC/C(C)=C\Br | 0.0 |

C11H20

| isomer | relative enthalpy (kJ/mol) |
| --- | --- |
| CC[C@H]1CC[C@H](C2CCC2)C1 | 0.2 |
| CC[C@H]1CC[C@@H](C2CCC2)C1 | 0.0 |

C13H15NOS

| isomer | relative enthalpy (kJ/mol) |
| --- | --- |
| C=C[C@H](S/C=C/Cc1ccccc1)C(N)=O | 0.9 |
| C=C[C@H](S/C=C\Cc1ccccc1)C(N)=O | 0.0 |

C16H24N4O3

| isomer | relative enthalpy (kJ/mol) |
| --- | --- |
| COC(=O)N1CCCC[C@H]1/N=C\c1[nH]c(C(C)C)cc1C(N)=O | 5.4 |
| COC(=O)N1CCCC[C@H]1/N=C/c1[nH]c(C(C)C)cc1C(N)=O | 0.0 |